Calculated conformers (gas phase, atoms numbered as in the SMILES, hydrogens last, ±0.4 kJ/mol):

OB(O)c1cccnc1OC(F)(F)F

conformer: shape, ΔE (kJ/mol)
1: H15-O1-B2-O3 0°; O1-B2-O3-H16 180°; O1-B2-C4-C5 0°; N8-C9-O10-C11 -4°; C9-O10-C11-F12 -178°, 0.00
2: H15-O1-B2-O3 180°; O1-B2-O3-H16 -180°; O1-B2-C4-C5 -1°; N8-C9-O10-C11 -1°; C9-O10-C11-F12 -180°, 19.63
3: H15-O1-B2-O3 -179°; O1-B2-O3-H16 0°; O1-B2-C4-C5 2°; N8-C9-O10-C11 -1°; C9-O10-C11-F12 -180°, 27.43

OB(O)c1ncccc1-c1ccccc1

1: H16-O1-B2-O3 178°; O1-B2-O3-H17 -1°; O1-B2-C4-N5 4°; C8-C9-C10-C11 55°; hydrogen bond O1-H···N5 2.09 Å, 0.00
2: H16-O1-B2-O3 177°; O1-B2-O3-H17 179°; O1-B2-C4-N5 6°; C8-C9-C10-C11 59°; hydrogen bond O1-H···N5 2.10 Å, 0.53
3: H16-O1-B2-O3 -180°; O1-B2-O3-H17 0°; O1-B2-C4-N5 0°; C8-C9-C10-C11 -87°; hydrogen bond O1-H···N5 2.12 Å, 2.18

OB(O)c1ncccc1[C@@H]1CO1

1: H13-O1-B2-O3 0°; O1-B2-O3-H14 180°; O1-B2-C4-N5 -179°; C8-C9-C10-C11 62°; hydrogen bond O3-H···N5 2.12 Å, 0.00
2: H13-O1-B2-O3 178°; O1-B2-O3-H14 2°; O1-B2-C4-N5 3°; C8-C9-C10-C11 -25°; hydrogen bond O1-H···N5 2.12 Å, 14.02
3: H13-O1-B2-O3 0°; O1-B2-O3-H14 1°; O1-B2-C4-N5 -160°; C8-C9-C10-C11 68°, 42.17

OB(O)c1ncccc1CCl

1: H12-O1-B2-O3 -1°; O1-B2-O3-H13 -179°; O1-B2-C4-N5 178°; C8-C9-C10-Cl11 86°; hydrogen bond O3-H···N5 2.11 Å, 0.00
2: H12-O1-B2-O3 180°; O1-B2-O3-H13 0°; O1-B2-C4-N5 1°; C8-C9-C10-Cl11 -5°; hydrogen bond O1-H···N5 2.12 Å, 0.78
3: H12-O1-B2-O3 1°; O1-B2-O3-H13 3°; O1-B2-C4-N5 42°; C8-C9-C10-Cl11 -108°, 38.48

OB(O)c1ncccc1Cc1ccccc1

1: H17-O1-B2-O3 179°; O1-B2-O3-H18 1°; O1-B2-C4-N5 2°; C8-C9-C10-C11 75°; C9-C10-C11-C12 78°; hydrogen bond O1-H···N5 2.08 Å, 0.00
2: H17-O1-B2-O3 1°; O1-B2-O3-H18 179°; O1-B2-C4-N5 -177°; C8-C9-C10-C11 71°; C9-C10-C11-C12 -112°; hydrogen bond O3-H···N5 2.08 Å, 0.32
3: H17-O1-B2-O3 0°; O1-B2-O3-H18 -178°; O1-B2-C4-N5 175°; C8-C9-C10-C11 91°; C9-C10-C11-C12 -66°; hydrogen bond O3-H···N5 2.09 Å, 1.74
4: H17-O1-B2-O3 170°; O1-B2-O3-H18 -176°; O1-B2-C4-N5 166°; C8-C9-C10-C11 -106°; C9-C10-C11-C12 27°; hydrogen bond O3-H···N5 2.11 Å, 11.33

OCCc1cccnc1O

1: H11-O1-C2-C3 171°; O1-C2-C3-C4 -66°; C2-C3-C4-C5 95°; N8-C9-O10-H19 1°, 0.00
2: H11-O1-C2-C3 33°; O1-C2-C3-C4 -79°; C2-C3-C4-C5 -102°; N8-C9-O10-H19 0°, 0.24
3: H11-O1-C2-C3 -68°; O1-C2-C3-C4 179°; C2-C3-C4-C5 99°; N8-C9-O10-H19 1°, 0.47
4: H11-O1-C2-C3 66°; O1-C2-C3-C4 178°; C2-C3-C4-C5 102°; N8-C9-O10-H19 0°, 2.60
5: H11-O1-C2-C3 -69°; O1-C2-C3-C4 -63°; C2-C3-C4-C5 101°; N8-C9-O10-H19 0°, 2.69